**Reaction enthalpies from bond strengths (calculated, isolated molecules, 298.15 K, bond dissociation enthalpies in kcal/mol, from a machine-learned potential, ±0.4 kcal/mol)**

[N-]=[N+]=CCCBr + water, O → OCCBr + diazomethane, C=[N+]=[N-]; broken C-C in [N-]=[N+]=CCCBr 83.7, O-H in water, O 118.6; formed C-O in OCCBr 93.0, C-H in diazomethane, C=[N+]=[N-] 98.3; ΔH 202.3 - 191.3 = 11.0 kcal/mol